Acidities, calculated (gas phase, 298.15 K, from a machine-learned potential, ±0.5 kcal/mol)

CN(CC(C)(C)C)C(=O)CC(F)(F)F

| ion formed | atom | deprotonation enthalpy (kcal/mol) |
| --- | --- | --- |
| CN(CC(C)(C)C)C(=O)[CH-]C(F)(F)F | C | 354.8 |

ON=CCOC(F)(F)F

| ion formed | atom | deprotonation enthalpy (kcal/mol) |
| --- | --- | --- |
| [O-]N=CCOC(F)(F)F | O | 349.7 |

CCC(CCC#N)CSC

| ion formed | atom | deprotonation enthalpy (kcal/mol) |
| --- | --- | --- |
| CCC(C[CH-]C#N)CSC | C | 368.5 |

COc1c(F)cccc1S

| ion formed | atom | deprotonation enthalpy (kcal/mol) |
| --- | --- | --- |
| COc1c(F)cccc1[S-] | S | 336.2 |